## Conformers, computed (isolated molecules, atoms numbered as in the SMILES, hydrogens last, from a machine-learned potential, ±0.4 kJ/mol)

### CN[C@@]1(C(C)C)CC[C@H](Cl)[C@@H]2OCCCC[C@@H]21

conformer,shape,relative energy (kJ/mol)
1,C1-N2-C3-C4 58°; N2-C3-C4-C5 -80°; N2 on C3 axial; C4 on C3 equatorial; Cl10 on C9 axial; O12 on C11 equatorial; C16 on C17 axial,0.00
2,C1-N2-C3-C4 -65°; N2-C3-C4-C5 -74°; N2 on C3 axial; C4 on C3 equatorial; Cl10 on C9 axial; O12 on C11 equatorial; C16 on C17 axial,1.93
3,C1-N2-C3-C4 -73°; N2-C3-C4-C5 60°; N2 on C3 axial; C4 on C3 equatorial; Cl10 on C9 axial; O12 on C11 equatorial; C16 on C17 axial,2.68
4,C1-N2-C3-C4 -63°; N2-C3-C4-C5 81°,6.55

### CN[C@@]1(C(C)C)S[C@@H](C#N)C[C@@H]2CCSCC[C@@H]21

conformer,shape,relative energy (kJ/mol)
1,C1-N2-C3-C4 -66°; N2-C3-C4-C5 -59°; N2 on C3 axial; C4 on C3 equatorial; C9 on C8 axial; C13 on C12 equatorial; C17 on C18 axial,0.00
2,C1-N2-C3-C4 65°; N2-C3-C4-C5 -79°; N2 on C3 axial; C4 on C3 equatorial; C9 on C8 axial; C13 on C12 equatorial; C17 on C18 axial,2.80
3,C1-N2-C3-C4 65°; N2-C3-C4-C5 30°; N2 on C3 axial; C4 on C3 equatorial; C9 on C8 axial; C13 on C12 equatorial; C17 on C18 axial,10.30
4,C1-N2-C3-C4 63°; N2-C3-C4-C5 145°; N2 on C3 axial; C4 on C3 equatorial; C9 on C8 axial; C13 on C12 equatorial; C17 on C18 axial,18.03

### CN[C@@]1(C(C)C)S[C@@H](C#N)C[C@@H]2CCSCC[C@H]21

conformer,shape,relative energy (kJ/mol)
1,C1-N2-C3-C4 -66°; N2-C3-C4-C5 -160°; N2 on C3 axial; C4 on C3 equatorial; C9 on C8 axial; C13 on C12 equatorial; C17 on C18 equatorial,0.00
2,C1-N2-C3-C4 179°; N2-C3-C4-C5 173°,8.36
3,C1-N2-C3-C4 -46°; N2-C3-C4-C5 -48°; N2 on C3 axial; C4 on C3 equatorial; C9 on C8 axial; C13 on C12 equatorial; C17 on C18 equatorial,10.24
4,C1-N2-C3-C4 -58°; N2-C3-C4-C5 -54°,15.59
5,C1-N2-C3-C4 -55°; N2-C3-C4-C5 86°; N2 on C3 axial; C4 on C3 equatorial; C9 on C8 axial; C13 on C12 equatorial; C17 on C18 equatorial,22.05

### CN[C@@]1([C@@H](C)CO)NCC[C@@H](F)[C@@H]1[C@H](C)CP(C)C

conformer,shape,relative energy (kJ/mol)
1,C1-N2-C3-C4 -71°; N2-C3-C4-C5 168°; C3-C4-C6-O7 65°; C4-C6-O7-H30 -42°; C11-C13-C14-C15 71°; N2 on C3 axial; C4 on C3 equatorial; F12 on C11 axial; C14 on C13 axial; hydrogen bond O7-H···N2 1.90 Å,0.00
2,C1-N2-C3-C4 175°; N2-C3-C4-C5 48°; C3-C4-C6-O7 -74°; C4-C6-O7-H30 37°; C11-C13-C14-C15 171°; hydrogen bond O7-H···N8 1.96 Å,22.20
3,C1-N2-C3-C4 95°; N2-C3-C4-C5 -61°; C3-C4-C6-O7 175°; C4-C6-O7-H30 76°; C11-C13-C14-C15 66°; N2 on C3 axial; C4 on C3 equatorial; F12 on C11 axial; C14 on C13 axial,34.17

### CN[C@@]1([C@@H](C)CO)NCC[C@H](F)[C@H]1[C@@H](C)CP(C)C

conformer,shape,relative energy (kJ/mol)
1,C1-N2-C3-C4 -70°; N2-C3-C4-C5 -29°; C3-C4-C6-O7 70°; C4-C6-O7-H30 -86°; C11-C13-C14-C15 -85°; N2 on C3 axial; C4 on C3 equatorial; F12 on C11 equatorial; C14 on C13 equatorial; hydrogen bond O7-H···N8 2.24 Å,0.00
2,C1-N2-C3-C4 -76°; N2-C3-C4-C5 -71°; C3-C4-C6-O7 57°; C4-C6-O7-H30 -36°; C11-C13-C14-C15 -94°; N2 on C3 axial; C4 on C3 equatorial; F12 on C11 equatorial; C14 on C13 equatorial; hydrogen bond O7-H···N8 1.91 Å,7.99
3,C1-N2-C3-C4 -162°; N2-C3-C4-C5 68°; C3-C4-C6-O7 -61°; C4-C6-O7-H30 15°; C11-C13-C14-C15 -81°; hydrogen bond O7-H···N8 1.93 Å,8.25
4,C1-N2-C3-C4 -60°; N2-C3-C4-C5 -168°; C3-C4-C6-O7 142°; C4-C6-O7-H30 173°; C11-C13-C14-C15 -79°,9.93
5,C1-N2-C3-C4 36°; N2-C3-C4-C5 64°; C3-C4-C6-O7 -180°; C4-C6-O7-H30 -175°; C11-C13-C14-C15 -90°; N2 on C3 axial; C4 on C3 equatorial; F12 on C11 equatorial; C14 on C13 equatorial,14.82

### CN[C@@]1([C@@H](C)CO)NCC[C@H](F)[C@H]1[C@H](C)CP(C)C

conformer,shape,relative energy (kJ/mol)
1,C1-N2-C3-C4 -157°; N2-C3-C4-C5 -52°; C3-C4-C6-O7 -58°; C4-C6-O7-H30 16°; C11-C13-C14-C15 52°; N2 on C3 equatorial; C4 on C3 axial; F12 on C11 axial; C14 on C13 axial; hydrogen bond O7-H···N2 1.89 Å,0.00
2,C1-N2-C3-C4 -158°; N2-C3-C4-C5 -52°; C3-C4-C6-O7 -59°; C4-C6-O7-H30 19°; C11-C13-C14-C15 52°; N2 on C3 equatorial; C4 on C3 axial; F12 on C11 axial; C14 on C13 axial; hydrogen bond O7-H···N2 1.89 Å,5.54
3,C1-N2-C3-C4 -150°; N2-C3-C4-C5 -62°; C3-C4-C6-O7 -67°; C4-C6-O7-H30 33°; C11-C13-C14-C15 -28°; N2 on C3 equatorial; C4 on C3 axial; F12 on C11 axial; C14 on C13 axial; hydrogen bond O7-H···N2 1.89 Å,18.77
4,C1-N2-C3-C4 -153°; N2-C3-C4-C5 -177°; C3-C4-C6-O7 159°; C4-C6-O7-H30 69°; C11-C13-C14-C15 34°; N2 on C3 axial; C4 on C3 equatorial; F12 on C11 equatorial; C14 on C13 equatorial,19.48
5,C1-N2-C3-C4 -152°; N2-C3-C4-C5 -64°; C3-C4-C6-O7 -80°; C4-C6-O7-H30 174°; C11-C13-C14-C15 35°; hydrogen bond N2-H···O7 2.02 Å,22.41